Proton affinities (computed, gas phase, 298.15 K, ±0.02 eV)

**CC(CCN)CS(C)(=O)=O**

ion formed	atom	proton affinity (eV)
CC(CC[NH3+])CS(C)(=O)=O	N	10.218

**N#Cc1cncc(CN)c1**

ion formed	atom	proton affinity (eV)
N#Cc1c[nH+]cc(CN)c1	N	9.360
N#Cc1cncc(C[NH3+])c1	N	8.992
[NH+]#Cc1cncc(CN)c1	N	8.379

**CC(C)c1cn[nH]n1**

ion formed	atom	proton affinity (eV)
CC(C)c1cn[nH][nH+]1	N	8.914
CC(C)c1c[nH+][nH]n1	N	8.834